Computed reaction enthalpies from bond strengths (gas phase, 298.15 K, bond dissociation enthalpies in kJ/mol, ±2 kJ/mol)

CC(=O)CC(N)CCN + BrBr → CC(=O)CC(N)CBr + NCBr; broken C-C in CC(=O)CC(N)CCN 342.7, Br-Br in BrBr 192.5; formed C-Br in CC(=O)CC(N)CBr 300.9, C-Br in NCBr 285.1; ΔH 535.2 - 586.0 = -50.8 kJ/mol